Calculated forces (±0.009 eV/Å), one bond to hydrogen stretched or pressed. Atoms in the order of the SMILES, hydrogens last

molecule	bond	relaxed length (Å)	length (Å)	force on H, away from its neighbour (eV/Å)	energy above the relaxed shape (eV)
OC(S)S	S4–H8	1.34	1.61	-3.58	0.61